Calculated isomers (gas phase, 298.15 K, ±1.3 kJ/mol):

C17H33FNO2PSSi

isomer,ΔH relative to the lowest isomer listed (kJ/mol)
COc1nc(C(C)C)sc1[Si@@](C)(CCCO)C[P@@](C)C[C@H](C)CF,2.6
COc1nc(C(C)C)sc1[Si@@](C)(CCCO)C[P@](C)C[C@@H](C)CF,0.0
COc1nc(C(C)C)sc1[Si@@](C)(CCCO)C[P@](C)C[C@H](C)CF,1.7
COc1nc(C(C)C)sc1[Si@@](C)(CCCO)C[P@@](C)C[C@@H](C)CF,4.5

C12H13N5OSSi

isomer,ΔH relative to the lowest isomer listed (kJ/mol)
C[Si](C)(C/C=N/c1cnon1)c1ccc2nnsc2c1,0.0
C[Si](C)(C/C=N\c1cnon1)c1ccc2nnsc2c1,3.3